# Geometry, computed (gas phase, Å, at the energy minimum)

28
C12H14N2
C -0.5205 -0.0332 0.9351
C 0.2277 1.1151 1.2337
H 0.9058 0.8853 -3.7755
H 2.3472 -2.0686 -1.9371
C 1.1192 1.6225 0.2859
H -2.8786 0.1411 5.7774
H 1.9128 1.3400 -1.6685
H -2.8470 -0.8589 4.2338
C 0.4733 -0.1973 -1.2202
C -0.9703 0.7291 2.9635
H -0.0483 -1.7430 -2.5561
N -1.2799 -0.2594 2.0604
H 1.7018 2.5066 0.5006
C 2.0520 -1.4115 -2.7539
H -0.7804 0.4069 -3.5873
H -1.9406 -1.0005 2.1981
H 2.7645 -0.5870 -2.7967
H -0.9980 -1.5899 -0.4977
C 0.2334 0.0292 -3.7130
H -1.2146 1.6798 4.8545
C -0.4147 -0.7042 -0.2810
H 0.2879 -0.5073 -4.6607
C -2.4772 -0.0055 4.7867
C 1.2272 0.9594 -0.9230
H 2.1276 -1.9669 -3.6891
C 0.6309 -0.8866 -2.5567
N -0.0721 1.5700 2.5051
C -1.5690 0.8347 4.2817

Structure: C=Cc1nc2ccc(C(C)C)cc2[nH]1

26
C9H14N2Si
H 2.6801 -0.3522 -2.5929
C 0.0285 -2.3494 -2.1880
H -0.2619 1.6506 -2.2662
H -1.0306 2.0445 4.3806
C -0.4266 0.6526 -2.6726
N 0.0300 0.8003 0.7035
C -0.8980 -1.3792 0.8802
Si 0.4257 -0.6187 -1.6113
H -0.2491 3.7074 4.1079
C -0.4865 2.7211 3.7380
C -0.1157 2.3427 2.5131
H 2.7764 -1.0876 -0.9908
H 2.4829 0.6453 -1.1471
H -1.0459 -2.5386 -2.1823
C -1.3092 -1.0505 2.1672
H -1.8480 -1.7620 2.7813
H -0.0405 0.6308 -3.6928
C -0.2146 -0.4090 0.1542
C 2.2651 -0.3291 -1.5844
H -1.5021 0.4782 -2.7148
H -1.1058 -2.3546 0.4642
H 0.3840 -2.5013 -3.2083
N -1.0709 0.1354 2.7131
H 0.4288 3.0066 1.8564
H 0.5082 -3.0996 -1.5576
C -0.4043 1.0163 1.9495

Structure: C=Cc1nccc([Si](C)(C)C)n1

20
C8H10S2
H -0.0164 -2.6400 0.0492
H 2.7925 2.4724 -0.3401
C 0.9897 0.5018 -0.3164
H -0.2397 -2.6160 2.4817
C -0.4686 1.7726 -1.7568
H -1.4885 -1.6000 1.7721
C 0.0593 -0.5335 -0.2621
H -1.8662 -1.2067 -0.9357
H -2.3256 0.8332 -2.2524
C -1.3972 0.7403 -1.7067
C -1.1390 -0.4055 -0.9647
H 1.3880 -1.8547 0.7677
C 0.7317 1.6540 -1.0587
H -0.1950 0.6451 2.2447
C 0.3189 -1.7487 0.5846
H 1.9185 0.4057 0.2313
S 0.1504 -0.3790 3.0339
S 1.8748 2.9926 -1.1603
H -0.6728 2.6629 -2.3359
C -0.4148 -1.6963 1.9245

Structure: SCCc1cccc(S)c1

16
C4H8O3S
C 0.3352 -0.2923 -1.1239
S 0.8385 2.3156 -0.5581
H -2.1437 -0.0286 2.0405
C 1.5178 0.6674 -1.0104
H -3.3882 -0.8922 1.0926
H 2.0373 2.8836 -0.3977
H -0.3950 0.0701 -1.8432
C -2.3365 -0.8421 1.3471
H 0.7144 -1.2550 -1.4707
O 2.4983 0.2198 -0.1296
C -0.3283 -0.5260 0.2087
H -1.9980 -1.7766 1.7856
O 0.2671 -0.6550 1.2543
H 1.9933 0.7649 -1.9820
O -1.6550 -0.6006 0.1068
H 2.0430 -0.0529 0.6801

Structure: COC(=O)C[C@H](O)S